Computed conformers (isolated molecules, atoms numbered as in the SMILES, hydrogens last, machine-learned potential, ±0.004 eV)

NS(=O)(=O)[C@H]1S[C@H]2[C@@H](C[C@@H]3CCCC[C@H]3C(=O)O)CCC[C@H]2[C@H]1F

{"conformer": "1", "shape": "H25-N1-S2-O3 -19°; N1-S2-C5-S6 171°; C7-C8-C9-C10 -55°; C8-C9-C10-C11 -58°; C14-C15-C16-O17 62°; S6 on C7 axial; C9 on C8 equatorial; C23 on C22 equatorial; C9 on C10 equatorial; C16 on C15 equatorial", "energy_above_the_lowest_ev": 0.000}
{"conformer": "2", "shape": "H25-N1-S2-O3 109°; N1-S2-C5-S6 171°; C7-C8-C9-C10 -172°; C8-C9-C10-C11 -167°; C14-C15-C16-O17 72°; S6 on C7 axial; C9 on C8 equatorial; C23 on C22 equatorial; C9 on C10 equatorial; C16 on C15 equatorial", "energy_above_the_lowest_ev": 0.025}
{"conformer": "3", "shape": "H25-N1-S2-O3 173°; N1-S2-C5-S6 174°; C7-C8-C9-C10 -175°; C8-C9-C10-C11 -178°; C14-C15-C16-O17 135°; S6 on C7 axial; C9 on C8 equatorial; C23 on C22 equatorial; C9 on C10 axial; C16 on C15 axial", "energy_above_the_lowest_ev": 0.109}
{"conformer": "4", "shape": "H25-N1-S2-O3 19°; N1-S2-C5-S6 -71°; C7-C8-C9-C10 -54°; C8-C9-C10-C11 -56°; C14-C15-C16-O17 -6°; S6 on C7 axial; C9 on C8 equatorial; C23 on C22 equatorial; C9 on C10 axial; C16 on C15 axial", "energy_above_the_lowest_ev": 0.112}
{"conformer": "5", "shape": "H25-N1-S2-O3 -19°; N1-S2-C5-S6 172°; C7-C8-C9-C10 71°; C8-C9-C10-C11 -117°; C14-C15-C16-O17 -137°; S6 on C7 axial; C9 on C8 equatorial; C23 on C22 equatorial; C9 on C10 equatorial; C16 on C15 equatorial", "energy_above_the_lowest_ev": 0.155}

NS(=O)(=O)[C@H]1SCS[C@H]2CCCC[C@H]12

{"conformer": "1", "shape": "H15-N1-S2-O3 -49°; N1-S2-C5-S6 34°; S2 on C5 equatorial; C10 on C9 equatorial; C13 on C14 equatorial; S8 on C9 equatorial; C5 on C14 equatorial", "energy_above_the_lowest_ev": 0.000}
{"conformer": "2", "shape": "H15-N1-S2-O3 -121°; N1-S2-C5-S6 42°; S2 on C5 equatorial; C10 on C9 equatorial; C13 on C14 equatorial; S8 on C9 equatorial; C5 on C14 equatorial", "energy_above_the_lowest_ev": 0.037}
{"conformer": "3", "shape": "H15-N1-S2-O3 119°; N1-S2-C5-S6 -86°; S2 on C5 equatorial; C10 on C9 equatorial; C13 on C14 equatorial; S8 on C9 equatorial; C5 on C14 equatorial", "energy_above_the_lowest_ev": 0.059}
{"conformer": "4", "shape": "H15-N1-S2-O3 -50°; N1-S2-C5-S6 -82°; S2 on C5 equatorial; C10 on C9 equatorial; C13 on C14 equatorial; S8 on C9 equatorial; C5 on C14 equatorial", "energy_above_the_lowest_ev": 0.070}
{"conformer": "5", "shape": "H15-N1-S2-O3 24°; N1-S2-C5-S6 56°", "energy_above_the_lowest_ev": 0.106}